Bond dissociation enthalpies (calculated, isolated molecules, 298.15 K, some bonds left out, from a machine-learned potential, ±0.02 eV):

NC(Cl)C(=O)OCCc1ccccc1

bond: radicals formed; bond dissociation enthalpy (eV)
C-H: NC(Cl)C(=O)OCCc1cc[c]cc1 + [H] (hydrogen atom); 4.915
C-H: NC(Cl)C(=O)OCCc1c[c]ccc1 + [H] (hydrogen atom); 4.886
C-H: NC(Cl)C(=O)OCCc1[c]cccc1 + [H] (hydrogen atom); 4.869
N-H: [NH]C(Cl)C(=O)OCCc1ccccc1 + [H] (hydrogen atom); 4.611
C-C: [CH2]COC(=O)C(N)Cl + [c]1ccccc1 (phenyl radical); 4.526
C-O: NC(Cl)[C]=O + [O]CCc1ccccc1; 4.430
C-H: NC(Cl)C(=O)O[CH]Cc1ccccc1 + [H] (hydrogen atom); 4.307
C-O: NC(Cl)C([O])=O + [CH2]Cc1ccccc1; 4.083
C-H: NC(Cl)C(=O)OC[CH]c1ccccc1 + [H] (hydrogen atom); 3.906
C-C: N[CH]Cl + O=[C]OCCc1ccccc1; 3.785
C-H: N[C](Cl)C(=O)OCCc1ccccc1 + [H] (hydrogen atom); 3.679
C-N: [NH2] (amino radical) + O=C([CH]Cl)OCCc1ccccc1; 3.643
C-C: [CH2]OC(=O)C(N)Cl + [CH2]c1ccccc1 (benzyl radical); 3.423
C-Cl: N[CH]C(=O)OCCc1ccccc1 + [Cl] (chlorine atom); 2.910

O=Cc1nc2ccc(Cl)cc2[nH]1

C-H: O=Cc1nc2ccc(Cl)[c]c2[nH]1 + [H] (hydrogen atom); 5.017
C-H: O=Cc1nc2[c]cc(Cl)cc2[nH]1 + [H] (hydrogen atom); 4.992
C-H: O=Cc1nc2c[c]c(Cl)cc2[nH]1 + [H] (hydrogen atom); 4.984
N-H: O=CC1=Nc2ccc(Cl)cc2[N]1 + [H] (hydrogen atom); 4.514
C-C: [CH]=O (formyl radical) + Clc1ccc2n[c][nH]c2c1; 4.500
C-Cl: O=Cc1nc2cc[c]cc2[nH]1 + [Cl] (chlorine atom); 4.193
C-H: O=[C]c1nc2ccc(Cl)cc2[nH]1 + [H] (hydrogen atom); 4.109

O=C(O)C1CCCO1

C-O: O=[C]C1CCCO1 + [OH] (hydroxyl radical); 4.756
C-H: O=C(O)C1C[CH]CO1 + [H] (hydrogen atom); 4.308
C-H: O=C(O)C1[CH]CCO1 + [H] (hydrogen atom); 4.303
C-H: O=C(O)C1CC[CH]O1 + [H] (hydrogen atom); 4.146
C-C: O=[C]O + [CH]1CCCO1; 3.778
C-H: O=C(O)[C]1CCCO1 + [H] (hydrogen atom); 3.675

CC(=O)Nc1nncc(Cl)n1

C-N: CC([NH])=O + Clc1cnn[c]n1; 4.924
C-H: CC(=O)Nc1nn[c]c(Cl)n1 + [H] (hydrogen atom); 4.847
N-H: CC(=O)[N]c1nncc(Cl)n1 + [H] (hydrogen atom); 4.653
C-H: [CH2]C(=O)Nc1nncc(Cl)n1 + [H] (hydrogen atom); 4.243
C-N: C[C]=O (acetyl radical) + [NH]c1nncc(Cl)n1; 3.957
C-Cl: CC(=O)Nc1n[c]cnn1 + [Cl] (chlorine atom); 3.918
C-C: [CH3] (methyl radical) + O=[C]Nc1nncc(Cl)n1; 3.871

C=Cc1cn(CO)cn1

C-C: [CH]=C (vinyl radical) + OCn1c[c]nc1; 5.321
C-H: C=Cc1[c]n(CO)cn1 + [H] (hydrogen atom); 5.213
C-H: C=Cc1cn(CO)[c]n1 + [H] (hydrogen atom); 5.040
C-H: [CH]=Cc1cn(CO)cn1 + [H] (hydrogen atom); 4.867
C-H: C=[C]c1cn(CO)cn1 + [H] (hydrogen atom); 4.648
O-H: C=Cc1cn(C[O])cn1 + [H] (hydrogen atom); 4.632
C-H: C=Cc1cn([CH]O)cn1 + [H] (hydrogen atom); 4.112
C-O: [CH2]n1cnc(C=C)c1 + [OH] (hydroxyl radical); 3.920
C-N: C=CC1=C[N]C=N1 + [CH2]O; 3.284

CS(=O)(=O)c1csc(S)n1

C-H: CS(=O)(=O)c1[c]sc(S)n1 + [H] (hydrogen atom); 5.254
C-H: [CH2]S(=O)(=O)c1csc(S)n1 + [H] (hydrogen atom); 4.543
C-S: CS(=O)(=O)c1cs[c]n1 + [SH] (sulfanyl radical); 3.804
C-S: C[S](=O)=O + Sc1n[c]cs1; 3.585
S-H: CS(=O)(=O)c1csc([S])n1 + [H] (hydrogen atom); 3.512
C-S: [CH3] (methyl radical) + O=[S](=O)c1csc(S)n1; 3.195